## Conformers, calculated (isolated molecules, atoms numbered as in the SMILES, hydrogens last, machine-learned potential, ±0.1 kcal/mol)

### C=CCC(C)(C)[N+](=O)[O-]

conformer,shape,ΔE (kcal/mol)
1,C1-C2-C3-C4 -119°; C2-C3-C4-C5 -174°; C3-C4-N7-O8 -54°,0.00
2,C1-C2-C3-C4 -13°; C2-C3-C4-C5 -60°; C3-C4-N7-O8 -134°,2.27
3,C1-C2-C3-C4 0°; C2-C3-C4-C5 65°; C3-C4-N7-O8 -88°,4.31
4,C1-C2-C3-C4 1°; C2-C3-C4-C5 65°; C3-C4-N7-O8 0°,4.47

### CC(=O)C(C)(C)CBr

conformer,shape,ΔE (kcal/mol)
1,C1-C2-C4-C5 -122°; C2-C4-C7-Br8 -64°,0.00
2,C1-C2-C4-C5 -46°; C2-C4-C7-Br8 -179°,0.09
3,C1-C2-C4-C5 157°; C2-C4-C7-Br8 179°,1.01

### CC(=O)C(C)(C)CC#N

conformer,shape,ΔE (kcal/mol)
1,C1-C2-C4-C5 -73°; C2-C4-C7-C8 179°,0.00
2,C1-C2-C4-C5 -34°; C2-C4-C7-C8 68°,0.78
3,C1-C2-C4-C5 158°; C2-C4-C7-C8 59°,1.61
4,C1-C2-C4-C5 33°; C2-C4-C7-C8 179°,1.84

### CC(=O)C(C)(C)CC(C)C

conformer,shape,ΔE (kcal/mol)
1,C1-C2-C4-C5 -23°; C2-C4-C7-C8 79°; C4-C7-C8-C9 -58°,0.00
2,C1-C2-C4-C5 -65°; C2-C4-C7-C8 74°; C4-C7-C8-C9 -62°,0.17
3,C1-C2-C4-C5 -169°; C2-C4-C7-C8 38°; C4-C7-C8-C9 -175°,0.86
4,C1-C2-C4-C5 -38°; C2-C4-C7-C8 65°; C4-C7-C8-C9 -138°,0.88
5,C1-C2-C4-C5 41°; C2-C4-C7-C8 174°; C4-C7-C8-C9 -95°,1.95